Acidities, computed (gas phase, 298.15 K, machine-learned potential, ±3 kJ/mol)

NC(Cc1ccccc1)C(=O)OCC(=O)O:

ion formed: atom | deprotonation enthalpy (kJ/mol)
- NC(Cc1ccccc1)C(=O)OCC(=O)[O-]: O | 1383.4
- N[C-](Cc1ccccc1)C(=O)OCC(=O)O: C | 1467.5
- NC(Cc1ccccc1)C(=O)O[CH-]C(=O)O: C | 1500.4
- [NH-]C(Cc1ccccc1)C(=O)OCC(=O)O: N | 1555.5

NC(Cc1ccccc1)C(=O)OCC(F)(F)F:

- N[C-](Cc1ccccc1)C(=O)OCC(F)(F)F: C | 1498.0
- [NH-]C(Cc1ccccc1)C(=O)OCC(F)(F)F: N | 1577.9